# Computed electron affinities of radicals (gas phase, 298.15 K, ±0.6 kcal/mol)

radical                   anion                      electron affinity (kcal/mol)
CSCC=Cc1cccc(C([O])=O)c1  CSCC=Cc1cccc(C(=O)[O-])c1  86.0
CSCC=Cc1cccc(C[O])c1      CSCC=Cc1cccc(C[O-])c1      52.8